# Heats of reaction (calculated, isolated molecules, 298.15 K, ±1.8 to 5 kJ/mol)

{"reaction": "COC1CCCC1OC(C)=O + methane, C ⇌ ethane, CC + COC1CCCC1OC=O", "type": "exchange of groups with methane", "reaction_enthalpy_kj_per_mol": 41.7, "delta_g_kj_per_mol": 40.9}
{"reaction": "COC1CCCC1OC(C)=O + chlorine, ClCl ⇌ CC(=O)OC1CCCC1OCCl + hydrogen chloride, Cl", "type": "chlorination of a saturated carbon", "reaction_enthalpy_kj_per_mol": -135.8, "delta_g_kj_per_mol": -132.0}
{"reaction": "COC1CCCC1OC(C)=O + chlorine, ClCl ⇌ COC1C(Cl)CCC1OC(C)=O + hydrogen chloride, Cl", "type": "chlorination of a saturated carbon", "reaction_enthalpy_kj_per_mol": -125.2, "delta_g_kj_per_mol": -119.6}
{"reaction": "COC1CCCC1OC(C)=O + water, O ⇌ acetic acid, CC(=O)O + COC1CCCC1O", "type": "hydrolysis of the C(=O)-O bond", "reaction_enthalpy_kj_per_mol": 12.5, "delta_g_kj_per_mol": 8.3}
{"reaction": "C#Cc1cccc(CCCl)c1 + chlorine, ClCl ⇌ C#Cc1cccc(CCCl)c1Cl + hydrogen chloride, Cl", "type": "chlorination of the aromatic ring", "reaction_enthalpy_kj_per_mol": -119.7, "delta_g_kj_per_mol": -114.8}
{"reaction": "C#Cc1cccc(CCCl)c1 + methane, C ⇌ C#Cc1cccc(CC)c1 + chloromethane, CCl", "type": "exchange of groups with methane", "reaction_enthalpy_kj_per_mol": 19.1, "delta_g_kj_per_mol": 13.7}
{"reaction": "C#Cc1cccc(CCCl)c1 + water, O ⇌ C#Cc1cccc(CCO)c1 + hydrogen chloride, Cl", "type": "exchange of chlorine for hydroxyl", "reaction_enthalpy_kj_per_mol": 22.5, "delta_g_kj_per_mol": 26.1}
{"reaction": "C#Cc1cccc(CCCl)c1 + chlorine, ClCl ⇌ C#Cc1cc(CCCl)ccc1Cl + hydrogen chloride, Cl", "type": "chlorination of the aromatic ring", "reaction_enthalpy_kj_per_mol": -117.4, "delta_g_kj_per_mol": -115.0}
{"reaction": "C#Cc1cccc(CCCl)c1 + nitric acid, O[N+](=O)[O-] ⇌ C#Cc1cc(CCCl)ccc1[N+](=O)[O-] + water, O", "type": "nitration of the aromatic ring with nitric acid", "reaction_enthalpy_kj_per_mol": -104.9, "delta_g_kj_per_mol": -98.7}
{"reaction": "C#Cc1cccc(CCCl)c1 + methane, C ⇌ C#Cc1cccc(C)c1 + chloroethane, CCCl", "type": "exchange of groups with methane", "reaction_enthalpy_kj_per_mol": 10.6, "delta_g_kj_per_mol": 0.0}
{"reaction": "C#Cc1cccc(CCCl)c1 + hydrogen, [H][H] ⇌ C=Cc1cccc(CCCl)c1", "type": "hydrogenation of the C#C bond to C=C", "reaction_enthalpy_kj_per_mol": -171.1, "delta_g_kj_per_mol": -134.8}
{"reaction": "C#Cc1cccc(CCCl)c1 + nitric acid, O[N+](=O)[O-] ⇌ C#Cc1ccc([N+](=O)[O-])c(CCCl)c1 + water, O", "type": "nitration of the aromatic ring with nitric acid", "reaction_enthalpy_kj_per_mol": -116.0, "delta_g_kj_per_mol": -107.2}
{"reaction": "OCCCO[SiH2]c1cccs1 + chlorine, ClCl ⇌ OCCCO[SiH2]c1ccc(Cl)s1 + hydrogen chloride, Cl", "type": "chlorination of the aromatic ring", "reaction_enthalpy_kj_per_mol": -103.4, "delta_g_kj_per_mol": -100.5}
{"reaction": "OCCCO[SiH2]c1cccs1 + methane, C ⇌ ethanol, CCO + CCO[SiH2]c1cccs1", "type": "exchange of groups with methane", "reaction_enthalpy_kj_per_mol": 19.2, "delta_g_kj_per_mol": 6.6}
{"reaction": "OCCCO[SiH2]c1cccs1 + chlorine, ClCl ⇌ OCCCO[SiH2]c1cc(Cl)cs1 + hydrogen chloride, Cl", "type": "chlorination of the aromatic ring", "reaction_enthalpy_kj_per_mol": -113.1, "delta_g_kj_per_mol": -109.9}
{"reaction": "OCCCO[SiH2]c1cccs1 ⇌ C=CCO[SiH2]c1cccs1 + water, O", "type": "loss of water", "reaction_enthalpy_kj_per_mol": 47.8, "delta_g_kj_per_mol": -0.3}
{"reaction": "OCCCO[SiH2]c1cccs1 + nitric acid, O[N+](=O)[O-] ⇌ O=[N+]([O-])c1ccc([SiH2]OCCCO)s1 + water, O", "type": "nitration of the aromatic ring with nitric acid", "reaction_enthalpy_kj_per_mol": -102.8, "delta_g_kj_per_mol": -95.8}
{"reaction": "OCCCO[SiH2]c1cccs1 ⇌ O=CCCO[SiH2]c1cccs1 + hydrogen, [H][H]", "type": "loss of hydrogen from the alcohol", "reaction_enthalpy_kj_per_mol": 80.0, "delta_g_kj_per_mol": 41.3}
{"reaction": "OCCCO[SiH2]c1cccs1 + nitric acid, O[N+](=O)[O-] ⇌ O=[N+]([O-])c1csc([SiH2]OCCCO)c1 + water, O", "type": "nitration of the aromatic ring with nitric acid", "reaction_enthalpy_kj_per_mol": -114.1, "delta_g_kj_per_mol": -107.4}
{"reaction": "OCCCO[SiH2]c1cccs1 + chlorine, ClCl ⇌ OCCC(Cl)O[SiH2]c1cccs1 + hydrogen chloride, Cl", "type": "chlorination of a saturated carbon", "reaction_enthalpy_kj_per_mol": -137.2, "delta_g_kj_per_mol": -132.6}
{"reaction": "C=CCCC(Cc1ccccc1)C[N+](=O)[O-] + methane, C ⇌ 1-butene, C=CCC + CC(Cc1ccccc1)C[N+](=O)[O-]", "type": "exchange of groups with methane", "reaction_enthalpy_kj_per_mol": 14.3, "delta_g_kj_per_mol": 2.5}
{"reaction": "C=CCCC(Cc1ccccc1)C[N+](=O)[O-] + hydrogen chloride, Cl ⇌ O=[N+]([O-])CC(CCCCCl)Cc1ccccc1", "type": "addition of hydrogen chloride to the C=C bond", "reaction_enthalpy_kj_per_mol": -57.2, "delta_g_kj_per_mol": -10.6}
{"reaction": "C=CCCC(Cc1ccccc1)C[N+](=O)[O-] + water, O ⇌ O=[N+]([O-])CC(CCCCO)Cc1ccccc1", "type": "addition of water to the C=C bond", "reaction_enthalpy_kj_per_mol": -31.8, "delta_g_kj_per_mol": 14.7}
{"reaction": "C=CCCC(Cc1ccccc1)C[N+](=O)[O-] + hydrogen chloride, Cl ⇌ CC(Cl)CCC(Cc1ccccc1)C[N+](=O)[O-]", "type": "addition of hydrogen chloride to the C=C bond", "reaction_enthalpy_kj_per_mol": -69.2, "delta_g_kj_per_mol": -23.8}
{"reaction": "C=CCCC(Cc1ccccc1)C[N+](=O)[O-] + methane, C ⇌ C=CCCC(C)Cc1ccccc1 + nitromethane, C[N+](=O)[O-]", "type": "exchange of groups with methane", "reaction_enthalpy_kj_per_mol": 25.0, "delta_g_kj_per_mol": 10.5}
{"reaction": "C=CCCC(Cc1ccccc1)C[N+](=O)[O-] + bromine, BrBr ⇌ O=[N+]([O-])CC(CCC(Br)CBr)Cc1ccccc1", "type": "addition of bromine to the C=C bond", "reaction_enthalpy_kj_per_mol": -120.0, "delta_g_kj_per_mol": -71.3}
{"reaction": "C=CCCC(Cc1ccccc1)C[N+](=O)[O-] + 1,3-butadiene, C=CC=C ⇌ O=[N+]([O-])CC(CCC1CC=CCC1)Cc1ccccc1", "type": "Diels-Alder reaction with 1,3-butadiene", "reaction_enthalpy_kj_per_mol": -163.7, "delta_g_kj_per_mol": -100.1}
{"reaction": "C=CCCC(Cc1ccccc1)C[N+](=O)[O-] + nitric acid, O[N+](=O)[O-] ⇌ C=CCCC(Cc1ccccc1[N+](=O)[O-])C[N+](=O)[O-] + water, O", "type": "nitration of the aromatic ring with nitric acid", "reaction_enthalpy_kj_per_mol": -113.7, "delta_g_kj_per_mol": -105.3}
{"reaction": "CN(C)c1cc2ccc(O)cc2o1 + nitric acid, O[N+](=O)[O-] ⇌ CN(C)c1cc2ccc(O)c([N+](=O)[O-])c2o1 + water, O", "type": "nitration of the aromatic ring with nitric acid", "reaction_enthalpy_kj_per_mol": -127.6, "delta_g_kj_per_mol": -119.5}
{"reaction": "CN(C)c1cc2ccc(O)cc2o1 + nitric acid, O[N+](=O)[O-] ⇌ CN(C)c1cc2cc([N+](=O)[O-])c(O)cc2o1 + water, O", "type": "nitration of the aromatic ring with nitric acid", "reaction_enthalpy_kj_per_mol": -146.8, "delta_g_kj_per_mol": -138.6}
{"reaction": "CN(C)c1cc2ccc(O)cc2o1 + chlorine, ClCl ⇌ CN(C)c1oc2cc(O)ccc2c1Cl + hydrogen chloride, Cl", "type": "chlorination of the aromatic ring", "reaction_enthalpy_kj_per_mol": -102.3, "delta_g_kj_per_mol": -100.5}
{"reaction": "CN(C)c1cc2ccc(O)cc2o1 + chlorine, ClCl ⇌ CN(CCl)c1cc2ccc(O)cc2o1 + hydrogen chloride, Cl", "type": "chlorination of a saturated carbon", "reaction_enthalpy_kj_per_mol": -135.7, "delta_g_kj_per_mol": -132.1}
{"reaction": "CN(C)c1cc2ccc(O)cc2o1 + chlorine, ClCl ⇌ CN(C)c1cc2c(Cl)cc(O)cc2o1 + hydrogen chloride, Cl", "type": "chlorination of the aromatic ring", "reaction_enthalpy_kj_per_mol": -124.8, "delta_g_kj_per_mol": -123.1}
{"reaction": "COC(=O)C1CC(C(F)(F)F)OC1=O + chlorine, ClCl ⇌ COC(=O)C1CC(Cl)(C(F)(F)F)OC1=O + hydrogen chloride, Cl", "type": "chlorination of a saturated carbon", "reaction_enthalpy_kj_per_mol": -112.3, "delta_g_kj_per_mol": -108.6}
{"reaction": "COC(=O)C1CC(C(F)(F)F)OC1=O + methane, C ⇌ COC(=O)C1CC(C)OC1=O + fluoroform, FC(F)F", "type": "exchange of groups with methane", "reaction_enthalpy_kj_per_mol": 13.7, "delta_g_kj_per_mol": 5.5}
{"reaction": "COC(=O)C1CC(C(F)(F)F)OC1=O + chlorine, ClCl ⇌ COC(=O)C1(Cl)CC(C(F)(F)F)OC1=O + hydrogen chloride, Cl", "type": "chlorination of a saturated carbon", "reaction_enthalpy_kj_per_mol": -93.6, "delta_g_kj_per_mol": -90.2}
{"reaction": "COC(=O)C1CC(C(F)(F)F)OC1=O + methane, C ⇌ CC1CC(C(F)(F)F)OC1=O + methyl formate, COC=O", "type": "exchange of groups with methane", "reaction_enthalpy_kj_per_mol": 25.5, "delta_g_kj_per_mol": 16.5}
{"reaction": "COC(=O)C1CC(C(F)(F)F)OC1=O + water, O ⇌ methanol, CO + O=C(O)C1CC(C(F)(F)F)OC1=O", "type": "hydrolysis of the C(=O)-O bond", "reaction_enthalpy_kj_per_mol": 22.6, "delta_g_kj_per_mol": 19.5}
{"reaction": "FCSCCl + chlorine, ClCl ⇌ FCSC(Cl)Cl + hydrogen chloride, Cl", "type": "chlorination of a saturated carbon", "reaction_enthalpy_kj_per_mol": -98.6, "delta_g_kj_per_mol": -96.2}
{"reaction": "FCSCCl + water, O ⇌ OCSCF + hydrogen chloride, Cl", "type": "exchange of chlorine for hydroxyl", "reaction_enthalpy_kj_per_mol": 13.4, "delta_g_kj_per_mol": 15.7}
{"reaction": "FCSCCl + hydrogen peroxide, OO ⇌ O=S(CF)CCl + water, O", "type": "oxidation of the sulfur atom with hydrogen peroxide", "reaction_enthalpy_kj_per_mol": -188.7, "delta_g_kj_per_mol": -182.6}
{"reaction": "FCSCCl + chlorine, ClCl ⇌ FC(Cl)SCCl + hydrogen chloride, Cl", "type": "chlorination of a saturated carbon", "reaction_enthalpy_kj_per_mol": -108.4, "delta_g_kj_per_mol": -105.4}
{"reaction": "CC(C)C1CCCC(C2CC2)N1 + hydrogen, [H][H] ⇌ CC(C)C1CCCC(C(C)C)N1", "type": "opening of the three-membered ring with hydrogen", "reaction_enthalpy_kj_per_mol": -149.5, "delta_g_kj_per_mol": -116.1}
{"reaction": "CC(C)C1CCCC(C2CC2)N1 + methane, C ⇌ ethane, CC + CCC1CCCC(C2CC2)N1", "type": "exchange of groups with methane", "reaction_enthalpy_kj_per_mol": 13.2, "delta_g_kj_per_mol": 8.3}
{"reaction": "CC(C)C1CCCC(C2CC2)N1 + hydrogen, [H][H] ⇌ CCCC1CCCC(C(C)C)N1", "type": "opening of the three-membered ring with hydrogen", "reaction_enthalpy_kj_per_mol": -144.7, "delta_g_kj_per_mol": -113.4}
{"reaction": "CC(C)C1CCCC(C2CC2)N1 + chlorine, ClCl ⇌ CC(C)C1CCCC(C2CC2Cl)N1 + hydrogen chloride, Cl", "type": "chlorination of a saturated carbon", "reaction_enthalpy_kj_per_mol": -118.2, "delta_g_kj_per_mol": -116.3}
{"reaction": "CC(C)C1CCCC(C2CC2)N1 + chlorine, ClCl ⇌ CC(C)(Cl)C1CCCC(C2CC2)N1 + hydrogen chloride, Cl", "type": "chlorination of a saturated carbon", "reaction_enthalpy_kj_per_mol": -136.3, "delta_g_kj_per_mol": -132.2}
{"reaction": "O=C(C[N+](=O)[O-])OCc1ccccc1 + chlorine, ClCl ⇌ O=C(C[N+](=O)[O-])OCc1ccc(Cl)cc1 + hydrogen chloride, Cl", "type": "chlorination of the aromatic ring", "reaction_enthalpy_kj_per_mol": -121.7, "delta_g_kj_per_mol": -118.8}
{"reaction": "O=C(C[N+](=O)[O-])OCc1ccccc1 + chlorine, ClCl ⇌ O=C(OCc1ccccc1)C(Cl)[N+](=O)[O-] + hydrogen chloride, Cl", "type": "chlorination of a saturated carbon", "reaction_enthalpy_kj_per_mol": -87.5, "delta_g_kj_per_mol": -83.7}
{"reaction": "O=C(C[N+](=O)[O-])OCc1ccccc1 + nitric acid, O[N+](=O)[O-] ⇌ O=C(C[N+](=O)[O-])OCc1cccc([N+](=O)[O-])c1 + water, O", "type": "nitration of the aromatic ring with nitric acid", "reaction_enthalpy_kj_per_mol": -124.3, "delta_g_kj_per_mol": -116.9}
{"reaction": "O=C(C[N+](=O)[O-])OCc1ccccc1 + chlorine, ClCl ⇌ O=C(C[N+](=O)[O-])OC(Cl)c1ccccc1 + hydrogen chloride, Cl", "type": "chlorination of a saturated carbon", "reaction_enthalpy_kj_per_mol": -117.2, "delta_g_kj_per_mol": -115.3}
{"reaction": "O=C(C[N+](=O)[O-])OCc1ccccc1 + water, O ⇌ O=C(O)C[N+](=O)[O-] + benzyl alcohol, OCc1ccccc1", "type": "hydrolysis of the C(=O)-O bond", "reaction_enthalpy_kj_per_mol": 22.4, "delta_g_kj_per_mol": 12.1}
{"reaction": "O=C(C[N+](=O)[O-])OCc1ccccc1 + methane, C ⇌ COC(=O)C[N+](=O)[O-] + toluene, Cc1ccccc1", "type": "exchange of groups with methane", "reaction_enthalpy_kj_per_mol": 18.0, "delta_g_kj_per_mol": 3.1}
{"reaction": "O=C(C[N+](=O)[O-])OCc1ccccc1 + 3 hydrogen, [H][H] ⇌ NCC(=O)OCc1ccccc1 + 2 water, O", "type": "reduction of the nitro group with hydrogen", "reaction_enthalpy_kj_per_mol": -456.9, "delta_g_kj_per_mol": -444.9}
{"reaction": "O=C(C[N+](=O)[O-])OCc1ccccc1 + nitric acid, O[N+](=O)[O-] ⇌ O=C(C[N+](=O)[O-])OCc1ccc([N+](=O)[O-])cc1 + water, O", "type": "nitration of the aromatic ring with nitric acid", "reaction_enthalpy_kj_per_mol": -123.5, "delta_g_kj_per_mol": -116.8}
{"reaction": "SCC=CBr + methane, C ⇌ C=CBr + CCS", "type": "exchange of groups with methane", "reaction_enthalpy_kj_per_mol": 21.9, "delta_g_kj_per_mol": 14.0}
{"reaction": "SCC=CBr + 1,3-butadiene, C=CC=C ⇌ SCC1CC=CCC1Br", "type": "Diels-Alder reaction with 1,3-butadiene", "reaction_enthalpy_kj_per_mol": -182.7, "delta_g_kj_per_mol": -118.8}
{"reaction": "SCC=CBr + water, O ⇌ OC(CS)CBr", "type": "addition of water to the C=C bond", "reaction_enthalpy_kj_per_mol": -57.5, "delta_g_kj_per_mol": -8.1}
{"reaction": "SCC=CBr + water, O ⇌ OC(Br)CCS", "type": "addition of water to the C=C bond", "reaction_enthalpy_kj_per_mol": -61.4, "delta_g_kj_per_mol": -11.0}
{"reaction": "SCC=CBr + chlorine, ClCl ⇌ SC(Cl)C=CBr + hydrogen chloride, Cl", "type": "chlorination of a saturated carbon", "reaction_enthalpy_kj_per_mol": -109.4, "delta_g_kj_per_mol": -106.9}
{"reaction": "SCC=CBr + hydrogen bromide, Br ⇌ SCC(Br)CBr", "type": "addition of hydrogen bromide to the C=C bond", "reaction_enthalpy_kj_per_mol": -80.5, "delta_g_kj_per_mol": -34.1}
{"reaction": "SCC=CBr + methane, C ⇌ CC=CBr + methanethiol, CS", "type": "exchange of groups with methane", "reaction_enthalpy_kj_per_mol": 12.2, "delta_g_kj_per_mol": 2.5}
{"reaction": "SCC=CBr + bromine, BrBr ⇌ SCC(Br)C(Br)Br", "type": "addition of bromine to the C=C bond", "reaction_enthalpy_kj_per_mol": -102.5, "delta_g_kj_per_mol": -52.3}
{"reaction": "C#Cc1ccc2cccc(O)c2c1 + nitric acid, O[N+](=O)[O-] ⇌ C#Cc1cc([N+](=O)[O-])c2cccc(O)c2c1 + water, O", "type": "nitration of the aromatic ring with nitric acid", "reaction_enthalpy_kj_per_mol": -108.7, "delta_g_kj_per_mol": -103.0}
{"reaction": "C#Cc1ccc2cccc(O)c2c1 + nitric acid, O[N+](=O)[O-] ⇌ C#Cc1ccc2cc([N+](=O)[O-])cc(O)c2c1 + water, O", "type": "nitration of the aromatic ring with nitric acid", "reaction_enthalpy_kj_per_mol": -127.9, "delta_g_kj_per_mol": -121.8}
{"reaction": "C#Cc1ccc2cccc(O)c2c1 + methane, C ⇌ acetylene, C#C + Cc1ccc2cccc(O)c2c1", "type": "exchange of groups with methane", "reaction_enthalpy_kj_per_mol": 32.9, "delta_g_kj_per_mol": 31.2}
{"reaction": "C#Cc1ccc2cccc(O)c2c1 + chlorine, ClCl ⇌ C#Cc1ccc2cccc(O)c2c1Cl + hydrogen chloride, Cl", "type": "chlorination of the aromatic ring", "reaction_enthalpy_kj_per_mol": -105.5, "delta_g_kj_per_mol": -102.7}
{"reaction": "C#Cc1ccc2cccc(O)c2c1 + chlorine, ClCl ⇌ C#Cc1cc2c(O)cccc2cc1Cl + hydrogen chloride, Cl", "type": "chlorination of the aromatic ring", "reaction_enthalpy_kj_per_mol": -117.8, "delta_g_kj_per_mol": -115.7}
{"reaction": "C#Cc1ccc2cccc(O)c2c1 + hydrogen, [H][H] ⇌ C=Cc1ccc2cccc(O)c2c1", "type": "hydrogenation of the C#C bond to C=C", "reaction_enthalpy_kj_per_mol": -173.0, "delta_g_kj_per_mol": -136.2}
{"reaction": "CC(=O)CCC(=O)ON=Cc1ccc(C#N)cc1 + hydroxylamine, NO ⇌ CC(CCC(=O)ON=Cc1ccc(C#N)cc1)=NO + water, O", "type": "oxime formation", "reaction_enthalpy_kj_per_mol": -40.0, "delta_g_kj_per_mol": -34.4}
{"reaction": "CC(=O)CCC(=O)ON=Cc1ccc(C#N)cc1 + methane, C ⇌ ethane, CC + N#Cc1ccc(C=NOC(=O)CCC=O)cc1", "type": "exchange of groups with methane", "reaction_enthalpy_kj_per_mol": 44.3, "delta_g_kj_per_mol": 41.2}
{"reaction": "CC(=O)CCC(=O)ON=Cc1ccc(C#N)cc1 + water, O ⇌ CC(=O)CCC(=O)ON=Cc1ccc(C(N)=O)cc1", "type": "addition of water to the C≡N bond", "reaction_enthalpy_kj_per_mol": -74.8, "delta_g_kj_per_mol": -27.1}
{"reaction": "CC(=O)CCC(=O)ON=Cc1ccc(C#N)cc1 + chlorine, ClCl ⇌ N#Cc1ccc(C=NOC(=O)CCC(=O)CCl)cc1 + hydrogen chloride, Cl", "type": "chlorination of a saturated carbon", "reaction_enthalpy_kj_per_mol": -105.0, "delta_g_kj_per_mol": -100.8}
{"reaction": "CC(=O)CCC(=O)ON=Cc1ccc(C#N)cc1 + chlorine, ClCl ⇌ CC(=O)CCC(=O)ON=Cc1ccc(C#N)c(Cl)c1 + hydrogen chloride, Cl", "type": "chlorination of the aromatic ring", "reaction_enthalpy_kj_per_mol": -112.1, "delta_g_kj_per_mol": -108.7}
{"reaction": "CC(=O)CCC(=O)ON=Cc1ccc(C#N)cc1 + methanol, CO ⇌ COC(C)(O)CCC(=O)ON=Cc1ccc(C#N)cc1", "type": "addition of methanol to the carbonyl group", "reaction_enthalpy_kj_per_mol": -29.4, "delta_g_kj_per_mol": 29.9}
{"reaction": "CC(=O)CCC(=O)ON=Cc1ccc(C#N)cc1 + chlorine, ClCl ⇌ CC(=O)CCC(=O)ON=Cc1ccc(C#N)cc1Cl + hydrogen chloride, Cl", "type": "chlorination of the aromatic ring", "reaction_enthalpy_kj_per_mol": -109.6, "delta_g_kj_per_mol": -110.2}
{"reaction": "CC(=O)CCC(=O)ON=Cc1ccc(C#N)cc1 + nitric acid, O[N+](=O)[O-] ⇌ CC(=O)CCC(=O)ON=Cc1ccc(C#N)cc1[N+](=O)[O-] + water, O", "type": "nitration of the aromatic ring with nitric acid", "reaction_enthalpy_kj_per_mol": -98.2, "delta_g_kj_per_mol": -91.0}